## Bonds broken and formed (computed, isolated molecules, 298.15 K, bond dissociation enthalpies in kJ/mol, ±2 kJ/mol)

C#CCC1=CC(Cl)C1 + OO (hydrogen peroxide) -> O (water) + C#CCC1=CC(O)(Cl)C1; broken H-C in C#CCC1=CC(Cl)C1 383.0, O-O in OO (hydrogen peroxide) 209.5; formed H-O in O (water) 496.4, C-O in C#CCC1=CC(O)(Cl)C1 379.2; ΔH 592.5 - 875.6 = -283.1 kJ/mol